Calculated reaction enthalpies from bond strengths (isolated molecules, 298.15 K, bond dissociation enthalpies in kJ/mol, ±3 kJ/mol):

O=[N+]([O-])c1cocc1-c1ccccc1 + C (methane) -> C[N+](=O)[O-] (nitromethane) + c1ccc(-c2ccoc2)cc1; broken N-C in O=[N+]([O-])c1cocc1-c1ccccc1 312.8, C-H in C (methane) 438.0; formed N-C in C[N+](=O)[O-] (nitromethane) 253.2, C-H in c1ccc(-c2ccoc2)cc1 500.9; ΔH 750.8 - 754.1 = -3.3 kJ/mol